# Bonds broken and formed (calculated, gas phase, 298.15 K, bond dissociation enthalpies in kJ/mol, ±1.9 kJ/mol)

C=CC1CC1C(N)=O + hydrogen ([H][H]) → ammonia (N) + C=CC1CC1C=O: ΔH 29.8 kJ/mol
  broken: N-C in C=CC1CC1C(N)=O 418.0, H-H in hydrogen ([H][H]) 435.4
  formed: N-H in ammonia (N) 448.6, C-H in C=CC1CC1C=O 375.0

C=CC1CC1CCl + hydrogen fluoride (F) → FCCl + vinylcyclopropane (C=CC1CC1): ΔH 67.0 kJ/mol
  broken: C-C in C=CC1CC1CCl 404.5, F-H in hydrogen fluoride (F) 570.3
  formed: C-F in FCCl 459.0, C-H in vinylcyclopropane (C=CC1CC1) 448.8